## Bond dissociation enthalpies (computed, isolated molecules, 298.15 K, from a machine-learned potential, ±0.5 kcal/mol)

### CC(=O)c1nc2ccc(C(=O)O)cc2[nH]1

bond	radicals formed	bond dissociation enthalpy (kcal/mol)
C-C	[CH3] + O=[C]c1nc2ccc(C(=O)O)cc2[nH]1	91.5
C-H	[CH2]C(=O)c1nc2ccc(C(=O)O)cc2[nH]1 + [H]	95.3
C-C	C[C]=O + O=C(O)c1ccc2n[c][nH]c2c1	104.7
N-H	CC(=O)C1=Nc2ccc(C(=O)O)cc2[N]1 + [H]	107.1
C-C	CC(=O)c1nc2cc[c]cc2[nH]1 + O=[C]O	107.5
C-O	CC(=O)c1nc2ccc([C]=O)cc2[nH]1 + [OH]	109.5
O-H	CC(=O)c1nc2ccc(C([O])=O)cc2[nH]1 + [H]	109.5
C-H	CC(=O)c1nc2c[c]c(C(=O)O)cc2[nH]1 + [H]	114.3
C-H	CC(=O)c1nc2ccc(C(=O)O)[c]c2[nH]1 + [H]	115.0
C-H	CC(=O)c1nc2[c]cc(C(=O)O)cc2[nH]1 + [H]	115.0

### O=C1NC(=O)C(c2ccncc2)C1CO

bond	radicals formed	bond dissociation enthalpy (kcal/mol)
C-H	O=C1NC(=O)C(CO)[C]1c1ccncc1 + [H]	83.2
C-C	O=C1[CH]C(c2ccncc2)C(=O)N1 + [CH2]O	83.8
C-H	O=C1NC(=O)C(c2ccncc2)[C]1CO + [H]	93.7
C-H	O=C1NC(=O)C(c2ccncc2)C1[CH]O + [H]	94.7
C-C	O=C1[CH]C(CO)C(=O)N1 + [c]1ccncc1	96.2
C-O	[CH2]C1C(=O)NC(=O)C1c1ccncc1 + [OH]	96.5
O-H	[O]CC1C(=O)NC(=O)C1c1ccncc1 + [H]	106.9
C-H	O=C1NC(=O)C(c2c[c]ncc2)C1CO + [H]	107.5
C-H	O=C1NC(=O)C(c2[c]cncc2)C1CO + [H]	112.5
N-H	O=C1[N]C(=O)C(c2ccncc2)C1CO + [H]	121.9

### COc1ccc2ccoc2c1

bond	radicals formed	bond dissociation enthalpy (kcal/mol)
C-O	[CH3] + [O]c1ccc2ccoc2c1	61.8
C-H	[CH2]Oc1ccc2ccoc2c1 + [H]	97.6
C-O	C[O] + [c]1ccc2ccoc2c1	101.7
C-H	COc1c[c]c2ccoc2c1 + [H]	113.4
C-H	COc1[c]cc2ccoc2c1 + [H]	113.6
C-H	COc1[c]c2occc2cc1 + [H]	115.3
C-H	COc1ccc2c[c]oc2c1 + [H]	119.7
C-H	COc1ccc2[c]coc2c1 + [H]	120.1

### C=Cc1cncc(N(C)C)c1

bond	radicals formed	bond dissociation enthalpy (kcal/mol)
C-N	C=Cc1cncc([N]C)c1 + [CH3]	70.2
C-H	[CH2]N(C)c1cncc(C=C)c1 + [H]	90.2
C-N	C=Cc1c[c]cnc1 + C[N]C	94.7
C-H	C=[C]c1cncc(N(C)C)c1 + [H]	103.7
C-H	C=Cc1cn[c]c(N(C)C)c1 + [H]	104.5
C-H	C=Cc1[c]ncc(N(C)C)c1 + [H]	107.3
C-H	C=Cc1[c]c(N(C)C)cnc1 + [H]	110.6
C-H	[CH]=Cc1cncc(N(C)C)c1 + [H]	110.8
C-C	[CH]=C + CN(C)c1c[c]cnc1	115.8

### CN1CCC(CN)CC1=O

bond	radicals formed	bond dissociation enthalpy (kcal/mol)
C-C	CN1CC[CH]CC1=O + [CH2]N	82.1
C-N	[CH2]C1CCN(C)C(=O)C1 + [NH2]	86.4
C-H	CN1[CH]CC(CN)CC1=O + [H]	91.0
C-N	[CH3] + NCC1CC[N]C(=O)C1	92.0
C-H	CN1CCC([CH]N)CC1=O + [H]	92.6
C-H	[CH2]N1CCC(CN)CC1=O + [H]	93.5
C-H	CN1CCC(CN)[CH]C1=O + [H]	94.3
C-H	CN1CC[C](CN)CC1=O + [H]	97.6
N-H	CN1CCC(C[NH])CC1=O + [H]	99.4
C-H	CN1C[CH]C(CN)CC1=O + [H]	99.7

### COC1CCC(N)CC1

bond	radicals formed	bond dissociation enthalpy (kcal/mol)
C-O	[CH3] + NC1CCC([O])CC1	83.4
C-O	C[O] + NC1CC[CH]CC1	86.6
C-N	COC1CC[CH]CC1 + [NH2]	86.8
C-H	COC1CC[C](N)CC1 + [H]	91.3
C-H	CO[C]1CCC(N)CC1 + [H]	95.2
C-H	[CH2]OC1CCC(N)CC1 + [H]	95.3
C-H	COC1[CH]CC(N)CC1 + [H]	99.4
C-H	COC1C[CH]C(N)CC1 + [H]	99.5
N-H	COC1CCC([NH])CC1 + [H]	100.7